## Tautomeric equilibria (computed, isolated molecules, 298.15 K, ±1.7 kJ/mol)

| tautomer A | tautomer B | ΔH (A to B) (kJ/mol) | ΔG (A to B) (kJ/mol) |
| --- | --- | --- | --- |
| C=CC1=NC(=CC)SN1 | C=Cc1nsc(CC)n1 | -106 | -103 |
| C=CC1=NSC(=CC)N1 | C=Cc1nsc(CC)n1 | -85 | -79 |